Geometry, calculated (isolated molecules, Å, at the energy minimum)

**CN(/C=C\C(C)(C)C)CCc1ccccc1, C15H23N**

Rotational constants (GHz): 0.669, 0.445, 0.332

39
CN(/C=C\C(C)(C)C)CCc1ccccc1
C -1.0546 1.8262 -2.0969
N -1.1014 1.1556 -0.8049
C -0.4003 1.8847 0.1909
C 0.8963 1.7699 0.4932
C 1.9834 0.8700 -0.0424
C 1.5062 -0.2719 -0.9373
C 2.7102 0.2679 1.1661
C 2.9743 1.7429 -0.8220
C -2.4777 0.8984 -0.4139
C -2.5733 0.0797 0.8690
C -1.7939 -1.2082 0.8261
C -0.8342 -1.4841 1.7969
C -0.1045 -2.6692 1.7672
C -0.3231 -3.5955 0.7555
C -1.2805 -3.3313 -0.2200
C -2.0100 -2.1499 -0.1812
H -1.5152 1.1868 -2.8501
H -1.5848 2.7900 -2.0873
H -0.0205 2.0094 -2.3785
H -0.9882 2.6252 0.7399
H 1.2469 2.4635 1.2530
H 0.7633 -0.8899 -0.4380
H 1.0697 0.0919 -1.8646
H 2.3661 -0.8963 -1.1898
H 2.0394 -0.3739 1.7379
H 3.0865 1.0505 1.8270
H 3.5579 -0.3332 0.8339
H 3.8138 1.1382 -1.1696
H 3.3684 2.5453 -0.1966
H 2.4941 2.1941 -1.6907
H -3.0378 1.8399 -0.2778
H -2.9538 0.3604 -1.2354
H -2.2176 0.6775 1.7091
H -3.6296 -0.1269 1.0568
H -0.6493 -0.7568 2.5773
H 0.6378 -2.8634 2.5294
H 0.2455 -4.5141 0.7247
H -1.4584 -4.0469 -1.0106
H -2.7512 -1.9565 -0.9464

**C/N=C(/CCO)Cc1ccncc1, C10H14N2O**

Rotational constants (GHz): 1.527, 0.418, 0.393

27
C/N=C(/CCO)Cc1ccncc1
C -2.0750 -0.9478 1.5566
N -0.6239 -1.0347 1.6442
C 0.0809 -1.0004 0.5828
C 1.5810 -1.0800 0.6895
C 2.1151 -0.9396 2.1037
O 1.6860 -1.9867 2.9471
C -0.4533 -0.8800 -0.8266
C -0.3752 0.5311 -1.3601
C -0.5471 1.6425 -0.5403
C -0.4966 2.9133 -1.1024
N -0.2866 3.1477 -2.3991
C -0.1148 2.0768 -3.1783
C -0.1487 0.7688 -2.7131
H -2.4603 -0.6472 2.5269
H -2.4946 -1.9270 1.3205
H -2.4241 -0.2316 0.8104
H 1.9015 -2.0378 0.2685
H 2.0110 -0.3009 0.0514
H 1.8171 0.0334 2.5072
H 3.2030 -0.9753 2.0867
H 0.7240 -1.9059 2.9575
H 0.1356 -1.5313 -1.4742
H -1.4849 -1.2282 -0.8783
H -0.7063 1.5305 0.5239
H -0.6293 3.7870 -0.4775
H 0.0617 2.2763 -4.2273
H 0.0037 -0.0530 -3.3998

**C[Si](C)(C)c1ccc(NCc2ccc(S(N)(=O)=O)s2)nc1, C13H19N3O2S2Si**

Rotational constants (GHz): 0.508, 0.091, 0.085

40
C[Si](C)(C)c1ccc(NCc2ccc(S(N)(=O)=O)s2)nc1
C 4.2137 -0.6635 1.6424
Si 3.3596 -2.0994 0.8056
C 3.6499 -3.6480 1.8105
C 4.0196 -2.3188 -0.9265
C 1.5232 -1.7656 0.7353
C 0.7556 -1.6141 1.9070
C -0.5959 -1.3701 1.8351
C -1.1916 -1.2750 0.5639
N -2.5560 -1.0898 0.4612
C -3.1358 -0.6252 -0.7875
C -2.8685 0.8272 -1.0680
C -1.8074 1.3771 -1.7382
C -1.8266 2.7947 -1.7291
C -2.9040 3.2871 -1.0445
S -3.2731 4.9701 -0.8094
N -4.4955 5.2618 -1.8667
O -2.1214 5.6962 -1.2344
O -3.8364 5.1199 0.4925
S -3.8975 2.0412 -0.4133
N -0.4977 -1.3991 -0.5636
C 0.8184 -1.6433 -0.4562
H 3.8000 -0.4865 2.6366
H 4.0963 0.2549 1.0662
H 5.2815 -0.8575 1.7573
H 4.7164 -3.8525 1.9175
H 3.1836 -4.5154 1.3420
H 3.2307 -3.5473 2.8131
H 3.8868 -1.4154 -1.5233
H 5.0873 -2.5417 -0.8976
H 3.5231 -3.1413 -1.4428
H 1.2244 -1.6883 2.8812
H -1.1969 -1.2566 2.7274
H -2.9846 -0.7184 1.2927
H -4.2075 -0.8131 -0.7452
H -2.7165 -1.2220 -1.5924
H -1.0370 0.7736 -2.1922
H -1.0883 3.4355 -2.1851
H -4.1831 5.7862 -2.6706
H -5.2826 5.6834 -1.3961
H 1.3335 -1.7411 -1.4048

**CN(/C=C/S)CCl, C4H8ClNS**

Rotational constants (GHz): 3.427, 0.744, 0.670

15
CN(/C=C/S)CCl
C 1.1670 0.1765 1.0685
N 0.1867 0.7287 0.1563
C -0.2817 -0.0869 -0.8637
C 0.1995 -1.2949 -1.1890
S -0.3399 -2.0728 -2.6749
C -0.7307 1.6420 0.7027
Cl -1.9258 0.8797 1.8737
H 0.7664 -0.6749 1.6250
H 1.4629 0.9490 1.7736
H 2.0431 -0.1429 0.5085
H -1.0847 0.3454 -1.4472
H 0.9891 -1.7718 -0.6278
H -0.8851 -3.1629 -2.1198
H -0.2231 2.3999 1.2874
H -1.3436 2.0859 -0.0732